Computed bond lengths and angles (isolated molecules, atoms numbered as in the SMILES, hydrogens last):

NCNS(=O)(=O)c1cccc(Cl)c1

bond	length (Å)
N1-C2	1.435
C2-N3	1.475
N3-S4	1.631
S4=O5	1.425
S4=O6	1.425
S4-C7	1.769
C7:C8	1.390
C8:C9	1.391
C9:C10	1.390
C10:C11	1.391
C11-Cl12	1.728
C11:C13	1.387
C13:C7	1.392

angle	value (degrees)
N1-C2-N3	113.5
C2-N3-S4	120.1
N3-S4-O5	106.8
N3-S4-O6	106.0
N3-S4-C7	106.0
O5-S4-O6	122.6
O5-S4-C7	107.0
O6-S4-C7	107.5
S4-C7-C8	119.7
S4-C7-C13	118.8
C8-C7-C13	121.6
C7-C8-C9	119.0
C8-C9-C10	120.5
C9-C10-C11	119.4

NCNS(=O)(=O)c1cccc(S)c1

bond	length (Å)
N1-C2	1.435
C2-N3	1.475
N3-S4	1.633
S4=O5	1.426
S4=O6	1.425
S4-C7	1.768
C7:C8	1.391
C8:C9	1.389
C9:C10	1.390
C10:C11	1.396
C11-S12	1.761
C11:C13	1.394
C13:C7	1.390

angle	value (degrees)
N1-C2-N3	113.4
C2-N3-S4	119.8
N3-S4-O5	106.7
N3-S4-O6	105.9
N3-S4-C7	105.9
O5-S4-O6	122.4
O5-S4-C7	107.1
O6-S4-C7	107.7
S4-C7-C8	119.3
S4-C7-C13	118.9
C8-C7-C13	121.7
C7-C8-C9	118.6
C8-C9-C10	120.6
C9-C10-C11	120.4

NCc1cccc(S(=O)(=O)NCC(=O)O)c1

bond	length (Å)
N1-C2	1.479
C2-C3	1.505
C3:C4	1.395
C4:C5	1.389
C5:C6	1.390
C6:C7	1.390
C7-S8	1.770
S8=O9	1.425
S8=O10	1.426
S8-N11	1.645
N11-C12	1.458
C12-C13	1.520
C13=O14	1.212
C13-O15	1.323
C7:C16	1.392
C16:C3	1.392

angle	value (degrees)
N1-C2-C3	109.4
C2-C3-C4	120.5
C2-C3-C16	120.2
C4-C3-C16	118.9
C3-C4-C5	121.0
C4-C5-C6	120.0
C5-C6-C7	118.9
C6-C7-S8	119.0
C6-C7-C16	121.2
S8-C7-C16	119.4
C7-S8-O9	106.1
C7-S8-O10	110.1
C7-S8-N11	104.8
O9-S8-O10	121.9

Nc1cccc(S(=O)(=O)NCBr)c1

bond	length (Å)
N1-C2	1.390
C2:C3	1.398
C3:C4	1.389
C4:C5	1.389
C5:C6	1.391
C6-S7	1.759
S7=O8	1.426
S7=O9	1.424
S7-N10	1.649
N10-C11	1.415
C11-Br12	1.982
C6:C13	1.387
C13:C2	1.396

angle	value (degrees)
N1-C2-C3	120.7
N1-C2-C13	120.4
C3-C2-C13	118.8
C2-C3-C4	120.8
C3-C4-C5	120.8
C4-C5-C6	117.9
C5-C6-S7	118.9
C5-C6-C13	122.3
S7-C6-C13	118.8
C6-S7-O8	108.0
C6-S7-O9	108.3
C6-S7-N10	106.5
O8-S7-O9	122.8
O8-S7-N10	105.7

Nc1cccc(S(=O)(=O)NCC=O)c1

bond	length (Å)
N1-C2	1.390
C2:C3	1.400
C3:C4	1.386
C4:C5	1.392
C5:C6	1.390
C6-S7	1.764
S7=O8	1.424
S7=O9	1.426
S7-N10	1.645
N10-C11	1.449
C11-C12	1.510
C12=O13	1.206
C6:C14	1.389
C14:C2	1.394

angle	value (degrees)
N1-C2-C3	120.5
N1-C2-C14	120.6
C3-C2-C14	118.8
C2-C3-C4	120.8
C3-C4-C5	120.7
C4-C5-C6	118.0
C5-C6-S7	119.4
C5-C6-C14	122.1
S7-C6-C14	118.4
C6-S7-O8	108.7
C6-S7-O9	107.4
C6-S7-N10	105.4
O8-S7-O9	122.5
O8-S7-N10	105.3

Nc1cccc(S(=O)(=O)NCc2ccccc2)c1

bond	length (Å)
N1-C2	1.394
C2:C3	1.396
C3:C4	1.391
C4:C5	1.388
C5:C6	1.392
C6-S7	1.761
S7=O8	1.429
S7=O9	1.430
S7-N10	1.649
N10-C11	1.467
C11-C12	1.506
C12:C13	1.391
C13:C14	1.393
C14:C15	1.390
C15:C16	1.393
C16:C17	1.388
C6:C18	1.385
C18:C2	1.397
C17:C12	1.395

angle	value (degrees)
N1-C2-C3	121.1
N1-C2-C18	119.9
C3-C2-C18	118.9
C2-C3-C4	120.7
C3-C4-C5	120.8
C4-C5-C6	117.9
C5-C6-S7	118.8
C5-C6-C18	122.2
S7-C6-C18	118.9
C6-S7-O8	108.6
C6-S7-O9	107.7
C6-S7-N10	103.4
O8-S7-O9	121.5
O8-S7-N10	104.9